Heats of reaction, computed (gas phase, 298.15 K, machine-learned potential, ±2 kJ/mol):

| reaction | type | heat of reaction (kJ/mol) |
| --- | --- | --- |
| CCC(Br)CON=O → CC=CCON=O + Br | reverse of the addition of hydrogen bromide to the C=C bond | 68 |
| CC(O)CCON=O → CC=CCON=O + O | reverse of the addition of water to the C=C bond | 48 |
| CC=CC(Cl)ON=O + Cl → CC=CCON=O + ClCl | reverse of the chlorination of a saturated carbon | 128 |
| CCCCON=O → CC=CCON=O + [H][H] | reverse of the hydrogenation of the C=C bond | 121 |